## Bonds broken and formed, calculated (isolated molecules, 298.15 K, bond dissociation enthalpies in kcal/mol, from a machine-learned potential, ±0.6 kcal/mol)

Cc1ccc(CC(=O)C=CC(C)(C)C)cc1 + O (water) -> CO (methanol) + CC(C)(C)C=CC(=O)Cc1ccccc1
Broken: C-C in Cc1ccc(CC(=O)C=CC(C)(C)C)cc1 103.4, O-H in O (water) 118.6
Formed: C-O in CO (methanol) 91.8, C-H in CC(C)(C)C=CC(=O)Cc1ccccc1 112.9
ΔH = 222.0 - 204.7 = 17.3 kcal/mol

N#CC=CC(=O)CC(F)F + N (ammonia) -> NF + N#CC=CC(=O)CCF
Broken: F-C in N#CC=CC(=O)CC(F)F 120.1, N-H in N (ammonia) 107.2
Formed: F-N in NF 69.7, C-H in N#CC=CC(=O)CCF 99.9
ΔH = 227.3 - 169.6 = 57.7 kcal/mol